# Tautomers (calculated, gas phase, 298.15 K, ±0.02 eV)

| tautomer A | tautomer B | ΔH (A to B) (eV) | ΔG (A to B) (eV) | B at equilibrium (%) |
| --- | --- | --- | --- | --- |
| CCC1CC(OC(C)=O)OC1=O | C=C(O)OC1CC(CC)C(=O)O1 | 1.108 | 1.144 | <1 |
| CCC1CC(OC(C)=O)OC1=O | CCC1=C(O)OC(OC(C)=O)C1 | 1.023 | 0.989 | <1 |
| CCC1CC(OC(C)=O)OC1=O | C=C(O)OC1CC(CC)=C(O)O1 | 2.109 | 2.110 | <1 |
| CCC1CC(S(C)(=O)=O)C(=O)O1 | CCC1CC(S(C)(=O)=O)=C(O)O1 | 0.665 | 0.673 | <1 |
| CCC1CC(S(C)(=O)=O)OC1=O | CCC1=C(O)OC(S(C)(=O)=O)C1 | 1.088 | 1.047 | <1 |
| CCC1CC(S)OC1=O | CCC1=C(O)OC(S)C1 | 1.028 | 0.999 | <1 |
| CCC1CC(SC)OC1=O | CCC1=C(O)OC(SC)C1 | 1.054 | 1.019 | <1 |
| CCC1CC([N+](=O)[O-])C(=O)O1 | CCC1CC(=[N+]([O-])O)C(=O)O1 | 0.189 | 0.215 | <1 |
| CCC1CC([N+](=O)[O-])C(=O)O1 | CCC1CC([N+](=O)[O-])=C(O)O1 | 0.406 | 0.430 | <1 |